**Isomers of C10H17N5O3 (computed, gas phase, 298.15 K, from a machine-learned potential, ±1.2 kJ/mol)**

{"isomer": "C=C(NO)[C@@H]1CCN[C@@H](C#N)[C@H]1N(O)C/C=N\\O", "relative_enthalpy_kj_per_mol": 0.0}
{"isomer": "C=C(NO)[C@@H]1CCN[C@@H](C#N)[C@@H]1N(O)C/C=N\\O", "relative_enthalpy_kj_per_mol": 2.4}
{"isomer": "C=C(NO)[C@@H]1CCN[C@H](C#N)[C@@H]1N(O)C/C=N\\O", "relative_enthalpy_kj_per_mol": 7.5}
{"isomer": "C=C(NO)[C@@H]1CCN[C@H](C#N)[C@@H]1N(O)C/C=N/O", "relative_enthalpy_kj_per_mol": 29.2}